Relaxed molecules: calculated positions (Å); atoms in the order of the SMILES, hydrogens last

atom x y z
C1 2.67 1.17 -1.12
C2 1.87 1.28 -0.23
C3 0.85 1.41 0.81
C4 -0.45 0.72 0.46
N5 -0.97 0.76 -0.92
C6 -0.48 -0.51 -0.36
C7 -1.55 -1.55 -0.14
C8 -1.16 -2.51 0.89
N9 -0.82 -3.26 1.71
H10 3.40 1.07 -1.89
H11 0.66 2.47 0.99
H12 1.23 0.99 1.74
H13 -1.22 0.84 1.21
H14 -0.26 1.14 -1.53
H15 0.47 -0.87 -0.72
H16 -1.76 -2.09 -1.07
H17 -2.48 -1.06 0.17

Bonds of each atom but hydrogen, with their lengths:
C1: C2 1.20, H10 1.07
C2: C1 1.20, C3 1.46
C3: C2 1.46, C4 1.51, H11 1.09, H12 1.09
C4: C3 1.51, N5 1.48, C6 1.48, H13 1.08
N5: C4 1.48, C6 1.47, H14 1.01
C6: C4 1.48, N5 1.47, C7 1.51, H15 1.08
C7: C6 1.51, C8 1.46, H16 1.10, H17 1.10
C8: C7 1.46, N9 1.16
N9: C8 1.16

Triple bonds: C1#C2, C8#N9

SMILES: C#CC[C@H]1N[C@@H]1CC#N


atom x y z
C1 -0.15 -1.59 2.16
S2 0.47 -2.25 0.61
O3 1.96 -2.19 0.65
C4 -0.04 -0.95 -0.56
C5 -1.48 -0.59 -0.37
C6 -1.95 0.63 -0.65
C7 -1.11 1.74 -1.18
C8 0.27 1.26 -1.63
C9 0.91 0.26 -0.66
C10 1.29 0.95 0.66
O11 0.84 2.01 1.00
O12 2.20 0.32 1.40
H13 -1.23 -1.68 2.17
H14 0.28 -2.24 2.93
H15 0.16 -0.56 2.33
H16 0.07 -1.49 -1.51
H17 -2.16 -1.36 -0.04
H18 -3.01 0.83 -0.49
H19 -1.01 2.51 -0.42
H20 -1.62 2.20 -2.03
H21 0.94 2.11 -1.75
H22 0.19 0.77 -2.60
H23 1.84 -0.10 -1.08
H24 2.34 -0.60 1.07

Bonds of each atom but hydrogen, with their lengths:
C1: S2 1.80, H13 1.08, H14 1.10, H15 1.09
S2: C1 1.80, O3 1.49, C4 1.82
O3: S2 1.49
C4: S2 1.82, C5 1.50, C9 1.54, H16 1.10
C5: C4 1.50, C6 1.34, H17 1.08
C6: C5 1.34, C7 1.49, H18 1.09
C7: C6 1.49, C8 1.53, H19 1.09, H20 1.09
C8: C7 1.53, C9 1.53, H21 1.09, H22 1.09
C9: C4 1.54, C8 1.53, C10 1.54, H23 1.08
C10: C9 1.54, O11 1.20, O12 1.33
O11: C10 1.20
O12: C10 1.33, H24 0.99

Double bonds: S2=O3, C5=C6, C10=O11

SMILES: C[S@](=O)[C@H]1C=CCC[C@H]1C(=O)O


atom x y z
C1 0.01 3.30 1.77
C2 0.82 2.10 1.37
O3 1.95 2.12 0.96
O4 0.10 0.97 1.53
C5 0.80 -0.22 1.22
C6 0.19 -1.38 2.00
O7 -0.39 -1.34 3.04
O8 0.45 -2.51 1.32
C9 1.12 -2.20 0.08
C10 0.82 -0.72 -0.23
C11 -0.44 -0.49 -1.09
C12 -0.64 1.00 -1.37
C13 -0.22 -1.17 -2.45
C14 -1.70 -1.06 -0.44
H15 -0.44 3.14 2.74
H16 -0.80 3.42 1.05
H17 0.63 4.18 1.77
H18 1.84 -0.12 1.56
H19 0.74 -2.89 -0.67
H20 2.18 -2.37 0.22
H21 1.67 -0.28 -0.75
H22 -1.00 1.52 -0.49
H23 0.29 1.47 -1.69
H24 -1.37 1.13 -2.16
H25 -0.15 -2.25 -2.38
H26 -1.06 -0.94 -3.11
H27 0.69 -0.80 -2.93
H28 -2.55 -0.89 -1.10
H29 -1.63 -2.13 -0.27
H30 -1.91 -0.57 0.51

Bonds of each atom but hydrogen, with their lengths:
C1: C2 1.50, H15 1.08, H16 1.09, H17 1.08
C2: C1 1.50, O3 1.20, O4 1.35
O3: C2 1.20
O4: C2 1.35, C5 1.41
C5: O4 1.41, C6 1.53, C10 1.53, H18 1.10
C6: C5 1.53, O7 1.19, O8 1.34
O7: C6 1.19
O8: C6 1.34, C9 1.44
C9: O8 1.44, C10 1.54, H19 1.09, H20 1.08
C10: C5 1.53, C9 1.54, C11 1.54, H21 1.09
C11: C10 1.54, C12 1.53, C13 1.54, C14 1.53
C12: C11 1.53, H22 1.08, H23 1.09, H24 1.08
C13: C11 1.54, H25 1.08, H26 1.09, H27 1.09
C14: C11 1.53, H28 1.09, H29 1.09, H30 1.09

Double bonds: C2=O3, C6=O7

SMILES: CC(=O)O[C@H]1C(=O)OC[C@H]1C(C)(C)C


atom x y z
O1 0.81 0.11 2.18
C2 1.48 0.27 0.93
C3 0.43 0.58 -0.12
C4 -0.58 -0.55 -0.26
C5 -1.69 -0.23 -1.22
F6 -2.63 -1.22 -1.20
Br7 -1.04 -0.05 -3.05
H8 1.46 -0.10 2.85
H9 2.01 -0.65 0.67
H10 2.20 1.08 0.99
H11 0.94 0.76 -1.07
H12 -0.08 1.50 0.17
H13 -0.09 -1.47 -0.58
H14 -1.05 -0.74 0.71
H15 -2.18 0.72 -1.00

Bonds of each atom but hydrogen, with their lengths:
O1: C2 1.43, H8 0.96
C2: O1 1.43, C3 1.52, H9 1.09, H10 1.09
C3: C2 1.52, C4 1.52, H11 1.09, H12 1.09
C4: C3 1.52, C5 1.50, H13 1.09, H14 1.09
C5: C4 1.50, F6 1.37, Br7 1.95, H15 1.09
F6: C5 1.37
Br7: C5 1.95

SMILES: OCCC[C@H](F)Br


atom x y z
C1 -2.39 -2.01 0.20
O2 -1.18 -1.38 0.56
C3 -0.90 -0.27 -0.28
C4 0.41 0.35 0.16
C5 0.28 0.99 1.55
N6 1.52 1.42 2.17
S7 0.94 1.61 -1.02
C8 1.69 0.56 -2.28
H9 -2.54 -2.83 0.90
H10 -2.34 -2.40 -0.82
H11 -3.23 -1.32 0.27
H12 -0.85 -0.60 -1.32
H13 -1.71 0.47 -0.21
H14 1.17 -0.43 0.20
H15 -0.38 1.86 1.47
H16 -0.21 0.27 2.20
H17 2.04 2.01 1.53
H18 2.11 0.62 2.36
H19 2.53 0.00 -1.86
H20 0.96 -0.13 -2.71
H21 2.06 1.22 -3.06

Bonds of each atom but hydrogen, with their lengths:
C1: O2 1.41, H9 1.09, H10 1.09, H11 1.09
O2: C1 1.41, C3 1.42
C3: O2 1.42, C4 1.51, H12 1.09, H13 1.10
C4: C3 1.51, C5 1.54, S7 1.81, H14 1.09
C5: C4 1.54, N6 1.45, H15 1.09, H16 1.09
N6: C5 1.45, H17 1.01, H18 1.01
S7: C4 1.81, C8 1.80
C8: S7 1.80, H19 1.09, H20 1.09, H21 1.09

SMILES: COC[C@H](CN)SC


atom x y z
C1 -2.11 -1.68 -1.25
O2 -1.97 -0.73 -0.17
C3 -1.58 0.49 -0.53
O4 -1.44 0.85 -1.67
C5 -1.27 1.36 0.68
N6 -1.45 2.75 0.35
C7 0.18 1.04 1.12
O8 1.02 1.91 1.22
N9 0.41 -0.27 1.40
C10 1.75 -0.77 1.56
S11 2.27 -1.64 0.03
C12 2.38 -0.20 -1.03
O13 1.05 -2.38 -0.39
H14 -1.13 -1.91 -1.65
H15 -2.55 -2.56 -0.80
H16 -2.75 -1.26 -2.02
H17 -1.92 1.05 1.49
H18 -1.30 2.86 -0.64
H19 -0.72 3.28 0.81
H20 -0.28 -0.95 1.12
H21 1.79 -1.52 2.34
H22 2.43 0.05 1.77
H23 1.41 0.29 -1.09
H24 2.66 -0.57 -2.01
H25 3.13 0.48 -0.65

Bonds of each atom but hydrogen, with their lengths:
C1: O2 1.45, H14 1.08, H15 1.08, H16 1.09
O2: C1 1.45, C3 1.33
C3: O2 1.33, O4 1.20, C5 1.52
O4: C3 1.20
C5: C3 1.52, N6 1.44, C7 1.55, H17 1.08
N6: C5 1.44, H18 1.01, H19 1.01
C7: C5 1.55, O8 1.21, N9 1.36
O8: C7 1.21
N9: C7 1.36, C10 1.44, H20 1.01
C10: N9 1.44, S11 1.84, H21 1.08, H22 1.09
S11: C10 1.84, C12 1.79, O13 1.49
C12: S11 1.79, H23 1.09, H24 1.08, H25 1.08
O13: S11 1.49

Double bonds: C3=O4, C7=O8, S11=O13

SMILES: COC(=O)[C@H](N)C(=O)NC[S@](C)=O


atom x y z
O1 0.41 1.84 -0.94
C2 0.48 0.84 -1.59
O3 0.52 0.82 -2.93
C4 0.55 -0.56 -1.04
C5 0.45 -0.53 0.46
O6 1.37 -0.60 1.22
O7 -0.85 -0.40 0.84
C8 -1.05 -0.24 2.20
F9 -2.24 0.35 2.34
F10 -1.12 -1.44 2.79
H11 0.49 1.74 -3.22
H12 1.50 -1.01 -1.33
H13 -0.26 -1.15 -1.47
H14 -0.27 0.35 2.67

Bonds of each atom but hydrogen, with their lengths:
O1: C2 1.19
C2: O1 1.19, O3 1.34, C4 1.51
O3: C2 1.34, H11 0.97
C4: C2 1.51, C5 1.50, H12 1.09, H13 1.09
C5: C4 1.50, O6 1.20, O7 1.36
O6: C5 1.20
O7: C5 1.36, C8 1.38
C8: O7 1.38, F9 1.34, F10 1.34, H14 1.09
F9: C8 1.34
F10: C8 1.34

Double bonds: O1=C2, C5=O6

SMILES: O=C(O)CC(=O)OC(F)F


atom x y z
O1 -1.99 0.20 0.23
C2 -1.12 -0.62 0.14
O3 -1.28 -1.94 0.25
C4 0.35 -0.24 -0.09
N5 0.61 1.12 0.30
N6 0.46 1.36 1.68
O7 0.29 2.51 1.99
O8 0.56 0.40 2.42
C9 0.73 -0.37 -1.56
F10 0.42 -1.57 -2.03
F11 2.04 -0.18 -1.72
F12 0.09 0.54 -2.29
H13 -2.22 -2.10 0.38
H14 0.99 -0.92 0.48
H15 0.06 1.82 -0.18

Bonds of each atom but hydrogen, with their lengths:
O1: C2 1.20
C2: O1 1.20, O3 1.33, C4 1.54
O3: C2 1.33, H13 0.96
C4: C2 1.54, N5 1.44, C9 1.52, H14 1.09
N5: C4 1.44, N6 1.41, H15 1.01
N6: N5 1.41, O7 1.20, O8 1.22
O7: N6 1.20
O8: N6 1.22
C9: C4 1.52, F10 1.33, F11 1.33, F12 1.33
F10: C9 1.33
F11: C9 1.33
F12: C9 1.33

Double bonds: O1=C2, N6=O7

SMILES: O=C(O)[C@H](N[N+](=O)[O-])C(F)(F)F